Conformers (computed, gas phase, atoms numbered as in the SMILES, hydrogens last, from a machine-learned potential, ±0.4 kJ/mol)

COBCOc1ccccc1:

conformer: shape | relative energy (kJ/mol)
- 1: C1-O2-B3-C4 -180°; O2-B3-C4-O5 0°; B3-C4-O5-C6 179°; C4-O5-C6-C7 -179° | 0.00
- 2: C1-O2-B3-C4 -176°; O2-B3-C4-O5 -163°; B3-C4-O5-C6 65°; C4-O5-C6-C7 5° | 0.48
- 3: C1-O2-B3-C4 179°; O2-B3-C4-O5 6°; B3-C4-O5-C6 71°; C4-O5-C6-C7 5° | 1.78
- 4: C1-O2-B3-C4 179°; O2-B3-C4-O5 6°; B3-C4-O5-C6 71°; C4-O5-C6-C7 2° | 1.80

COBCP(C)C:

- 1: C1-O2-B3-C4 -178°; O2-B3-C4-P5 98°; B3-C4-P5-C6 -77° | 0.00
- 2: C1-O2-B3-C4 -178°; O2-B3-C4-P5 103°; B3-C4-P5-C6 172° | 2.11
- 3: C1-O2-B3-C4 -178°; O2-B3-C4-P5 86°; B3-C4-P5-C6 35° | 2.93
- 4: C1-O2-B3-C4 178°; O2-B3-C4-P5 -1°; B3-C4-P5-C6 171° | 3.82